## Calculated acidities (gas phase, 298.15 K, from a machine-learned potential, ±0.6 kcal/mol)

### CC(C)(C)C(NC(=O)c1ccccc1)S(C)(=O)=O

ion formed	atom	deprotonation enthalpy (kcal/mol)
CC(C)(C)C([N-]C(=O)c1ccccc1)S(C)(=O)=O	N	335.3
[CH2-]S(=O)(=O)C(NC(=O)c1ccccc1)C(C)(C)C	C	357.3
CC(C)(C)[C-](NC(=O)c1ccccc1)S(C)(=O)=O	C	362.0

### CC(C)(C)C(O)NC(=O)c1ccccc1

ion formed	atom	deprotonation enthalpy (kcal/mol)
CC(C)(C)C(O)[N-]C(=O)c1ccccc1	N	343.1
CC(C)(C)C([O-])NC(=O)c1ccccc1	O	357.1